Calculated reaction thermochemistry (isolated molecules, 298.15 K, ±3 kJ/mol):

reaction: heat of reaction (kJ/mol) | Gibbs energy of reaction (kJ/mol)
CC(C)(C)c1cc(C#N)n[nH]1 + nitric acid (O[N+](=O)[O-]) ⇌ CC(C)(C)c1[nH]nc(C#N)c1[N+](=O)[O-] + water (O): -93 | -84
CC(C)(C)c1cc(C#N)n[nH]1 + chlorine (ClCl) ⇌ CC(C)(CCl)c1cc(C#N)n[nH]1 + hydrogen chloride (Cl): -119 | -116
CC(C)(C)c1cc(C#N)n[nH]1 + water (O) ⇌ CC(C)(C)c1cc(C(N)=O)n[nH]1: -92 | -46
CC(C)(C)c1cc(C#N)n[nH]1 + chlorine (ClCl) ⇌ CC(C)(C)c1[nH]nc(C#N)c1Cl + hydrogen chloride (Cl): -104 | -101
CC(C)(C)c1cc(C#N)n[nH]1 + methane (C) ⇌ ethane (CC) + CC(C)c1cc(C#N)n[nH]1: 22 | 16
ON1CCC(C2CC2)C1 + hydrogen ([H][H]) ⇌ CCCC1CCN(O)C1: -151 | -118
ON1CCC(C2CC2)C1 + chlorine (ClCl) ⇌ ON1CCC(Cl)(C2CC2)C1 + hydrogen chloride (Cl): -134 | -129
ON1CCC(C2CC2)C1 + hydrogen ([H][H]) ⇌ CC(C)C1CCN(O)C1: -158 | -124
ON1CCC(C2CC2)C1 + chlorine (ClCl) ⇌ ON1CC(C2CC2)CC1Cl + hydrogen chloride (Cl): -145 | -141